**Reaction enthalpies from bond strengths, computed (gas phase, 298.15 K, bond dissociation enthalpies in kcal/mol, from a machine-learned potential, ±0.5 kcal/mol)**

CC(C)(CN)CCl + water, O -> hydroxylamine, NO + CC(C)(C)CCl
Broken: N-C in CC(C)(CN)CCl 87.0, O-H in water, O 118.6
Formed: N-O in hydroxylamine, NO 63.6, C-H in CC(C)(C)CCl 102.2
ΔH = 205.6 - 165.8 = 39.8 kcal/mol

CC(C)(CO)CC(=O)O + ammonia, N -> CC(C)(N)CC(=O)O + methanol, CO
Broken: C-C in CC(C)(CO)CC(=O)O 85.8, N-H in ammonia, N 107.2
Formed: C-N in CC(C)(N)CC(=O)O 87.5, C-H in methanol, CO 96.0
ΔH = 193.0 - 183.5 = 9.5 kcal/mol